Calculated geometry (isolated molecules, Å, at the energy minimum):

OB(O)[C@H](O)Cc1cc(Oc2nnns2)on1, C6H7BN4O5S:

Rotational constants (GHz): 1.728, 0.146, 0.137

24
C6H7BN4O5S
C 0.2588 0.2095 -0.3764
O 3.0239 -1.7519 0.4540
C -0.5748 1.2971 -0.9739
C 1.6648 0.0219 -0.4961
C 3.1623 -2.6153 1.4799
O -2.4247 1.1465 0.6281
N 4.3151 -3.9886 2.7216
O -2.6675 2.5471 -2.7658
O 0.7538 -1.5610 0.7797
B -2.9216 2.2542 -1.4622
H -2.3621 0.1472 -1.1872
C 1.8768 -1.0860 0.2454
N 3.2068 -4.0739 3.3527
N 4.3301 -3.1668 1.6500
H -3.8973 2.5962 0.1357
N -0.2962 -0.7081 0.3773
H 2.3847 0.6064 -1.0362
H -2.0364 0.3699 1.0430
H -0.2518 2.2485 -0.5442
S 2.0203 -3.1162 2.6466
O -3.8753 2.9213 -0.7711
C -2.0744 1.1147 -0.7574
H -0.3727 1.3476 -2.0452
H -3.2427 3.2395 -3.0985

OB(O)[C@H](O)Cc1ccccc1C(F)(F)F, C9H10BF3O3:

Rotational constants (GHz): 0.752, 0.376, 0.275

26
C9H10BF3O3
F 2.1107 -0.6170 2.1353
F 3.6208 0.1924 0.8389
H 3.5215 -0.9576 -1.1374
B -2.2386 1.7434 1.5206
H -3.5933 2.0570 0.2158
H 2.5275 -2.1225 -3.0740
O -3.4748 2.1724 1.1643
H -0.2235 -0.1291 1.7945
C 1.6435 -0.6014 -0.1760
C -1.2403 1.1709 0.4303
C 1.8919 -1.7473 -2.2853
H -2.5082 2.1640 3.3896
C -0.6942 -0.2115 0.8178
H -1.5362 -0.8985 0.9192
H 0.0688 -2.4482 -3.1743
C 0.5176 -1.9274 -2.3403
C 2.3002 0.0702 0.9995
O -1.9738 1.1319 -0.8022
C 2.4523 -1.0898 -1.1973
F 1.8216 1.3052 1.2114
H -1.3567 -1.5986 -1.3509
O -1.8344 1.7922 2.8167
C 0.2499 -0.7650 -0.2179
H -0.3940 1.8577 0.3291
C -0.2867 -1.4435 -1.3142
H -1.3717 0.9002 -1.5131

OB(O)[C@H](O)c1nsnc1O, C3H5BN2O4S:

Rotational constants (GHz): 1.608, 0.699, 0.569

16
C3H5BN2O4S
H -1.2623 1.8856 -2.1043
H 0.2382 -1.0370 -2.8186
C 0.7777 -0.3078 -0.5172
O 0.2942 1.7874 1.6208
C 0.0582 -0.4706 0.7827
H 0.0171 2.2988 2.3878
O -0.7533 1.5663 -1.3559
H 1.6601 0.3134 -0.3321
S -1.1758 -1.4476 2.5886
O 1.2136 -1.5735 -1.0211
C -0.1753 0.5420 1.7668
H 0.7946 -2.2510 -0.4780
B -0.1315 0.3936 -1.6313
N -0.4483 -1.6310 1.1331
O -0.2583 -0.2101 -2.8347
N -0.8489 0.1413 2.8134